Bond dissociation enthalpies (calculated, isolated molecules, 298.15 K, machine-learned potential, ±2 kJ/mol):

**CC(=O)NCC(C)(C)C(N)=O**

bond: radicals formed; bond dissociation enthalpy (kJ/mol)
C-C: [CH2]NC(C)=O + C[C](C)C(N)=O; 327
C-C: C[C](CNC(C)=O)C(N)=O + [CH3] (methyl radical); 344
C-C: C[C](C)CNC(C)=O + N[C]=O; 366
C-C: [CH3] (methyl radical) + CC(C)(CN[C]=O)C(N)=O; 372
C-H: CC(=O)N[CH]C(C)(C)C(N)=O + [H] (hydrogen atom); 403
C-N: C[C]=O (acetyl radical) + CC(C)(C[NH])C(N)=O; 408
C-H: [CH2]C(=O)NCC(C)(C)C(N)=O + [H] (hydrogen atom); 412
C-N: CC([NH])=O + [CH2]C(C)(C)C(N)=O; 414
C-N: CC(=O)NCC(C)(C)[C]=O + [NH2] (amino radical); 415
C-H: [CH2]C(C)(CNC(C)=O)C(N)=O + [H] (hydrogen atom); 427
N-H: CC(=O)[N]CC(C)(C)C(N)=O + [H] (hydrogen atom); 451
N-H: CC(=O)NCC(C)(C)C([NH])=O + [H] (hydrogen atom); 470

**CC(=O)NCC(C)(C)C=O**

C-C: [CH2]NC(C)=O + C[C](C)C=O; 302
C-C: C[C](C=O)CNC(C)=O + [CH3] (methyl radical); 330
C-C: C[C](C)CNC(C)=O + [CH]=O (formyl radical); 351
C-C: [CH3] (methyl radical) + CC(C)(C=O)CN[C]=O; 371
C-H: CC(=O)NCC(C)(C)[C]=O + [H] (hydrogen atom); 376
C-H: CC(=O)N[CH]C(C)(C)C=O + [H] (hydrogen atom); 398
C-N: CC([NH])=O + [CH2]C(C)(C)C=O; 410
C-N: C[C]=O (acetyl radical) + CC(C)(C=O)C[NH]; 411
C-H: [CH2]C(=O)NCC(C)(C)C=O + [H] (hydrogen atom); 424
C-H: [CH2]C(C)(C=O)CNC(C)=O + [H] (hydrogen atom); 426
N-H: CC(=O)[N]CC(C)(C)C=O + [H] (hydrogen atom); 461

**CC(=O)NCC(C)(C)Cc1ccccc1**

C-C: C[C](C)CNC(C)=O + [CH2]c1ccccc1 (benzyl radical); 317
C-C: [CH2]NC(C)=O + C[C](C)Cc1ccccc1; 339
C-C: C[C](CNC(C)=O)Cc1ccccc1 + [CH3] (methyl radical); 362
C-C: [CH3] (methyl radical) + CC(C)(CN[C]=O)Cc1ccccc1; 369
C-H: CC(=O)NCC(C)(C)[CH]c1ccccc1 + [H] (hydrogen atom); 378
C-H: CC(=O)N[CH]C(C)(C)Cc1ccccc1 + [H] (hydrogen atom); 388
C-N: C[C]=O (acetyl radical) + CC(C)(C[NH])Cc1ccccc1; 402
C-N: CC([NH])=O + [CH2]C(C)(C)Cc1ccccc1; 405
C-H: [CH2]C(=O)NCC(C)(C)Cc1ccccc1 + [H] (hydrogen atom); 412
C-H: [CH2]C(C)(CNC(C)=O)Cc1ccccc1 + [H] (hydrogen atom); 426
C-C: [CH2]C(C)(C)CNC(C)=O + [c]1ccccc1 (phenyl radical); 433
N-H: CC(=O)[N]CC(C)(C)Cc1ccccc1 + [H] (hydrogen atom); 443
C-H: CC(=O)NCC(C)(C)Cc1[c]cccc1 + [H] (hydrogen atom); 463
C-H: CC(=O)NCC(C)(C)Cc1c[c]ccc1 + [H] (hydrogen atom); 467
C-H: CC(=O)NCC(C)(C)Cc1cc[c]cc1 + [H] (hydrogen atom); 470

**CC(=O)NCC(C)(C)F**

C-C: [CH2]NC(C)=O + C[C](C)F; 357
C-C: [CH3] (methyl radical) + CC(C)(F)CN[C]=O; 372
C-C: C[C](F)CNC(C)=O + [CH3] (methyl radical); 387
C-H: CC(=O)N[CH]C(C)(C)F + [H] (hydrogen atom); 396
C-N: C[C]=O (acetyl radical) + CC(C)(F)C[NH]; 407
C-H: [CH2]C(=O)NCC(C)(C)F + [H] (hydrogen atom); 412
C-N: CC([NH])=O + [CH2]C(C)(C)F; 412
C-H: [CH2]C(C)(F)CNC(C)=O + [H] (hydrogen atom); 432
N-H: CC(=O)[N]CC(C)(C)F + [H] (hydrogen atom); 455
C-F: C[C](C)CNC(C)=O + [F] (fluorine atom); 494

**CC(=O)NCC(C)(C)N**

C-C: [CH2]NC(C)=O + C[C](C)N; 327
C-C: C[C](N)CNC(C)=O + [CH3] (methyl radical); 349
C-C: [CH3] (methyl radical) + CC(C)(N)CN[C]=O; 369
C-N: C[C](C)CNC(C)=O + [NH2] (amino radical); 369
C-H: CC(=O)N[CH]C(C)(C)N + [H] (hydrogen atom); 389
C-N: C[C]=O (acetyl radical) + CC(C)(N)C[NH]; 406
C-N: CC([NH])=O + [CH2]C(C)(C)N; 410
C-H: [CH2]C(=O)NCC(C)(C)N + [H] (hydrogen atom); 412
N-H: CC(=O)NCC(C)(C)[NH] + [H] (hydrogen atom); 421
C-H: [CH2]C(C)(N)CNC(C)=O + [H] (hydrogen atom); 431
N-H: CC(=O)[N]CC(C)(C)N + [H] (hydrogen atom); 451

**CC(=O)NCC(C)(C)N(C)C**

C-N: C[N]C(C)(C)CNC(C)=O + [CH3] (methyl radical); 318
C-C: [CH2]NC(C)=O + C[C](C)N(C)C; 320
C-N: C[C](C)CNC(C)=O + C[N]C; 322
C-C: C[C](CNC(C)=O)N(C)C + [CH3] (methyl radical); 344
C-C: [CH3] (methyl radical) + CN(C)C(C)(C)CN[C]=O; 369
C-H: [CH2]N(C)C(C)(C)CNC(C)=O + [H] (hydrogen atom); 384
C-H: CC(=O)N[CH]C(C)(C)N(C)C + [H] (hydrogen atom); 384
C-N: C[C]=O (acetyl radical) + CN(C)C(C)(C)C[NH]; 409
C-N: CC([NH])=O + [CH2]C(C)(C)N(C)C; 410
C-H: [CH2]C(=O)NCC(C)(C)N(C)C + [H] (hydrogen atom); 412
C-H: [CH2]C(C)(CNC(C)=O)N(C)C + [H] (hydrogen atom); 426
N-H: CC(=O)[N]CC(C)(C)N(C)C + [H] (hydrogen atom); 454

**CC(=O)NCC(C)(C)NC(C)=O**

C-C: [CH2]NC(C)=O + C[C](C)NC(C)=O; 344
C-C: C[C](CNC(C)=O)NC(C)=O + [CH3] (methyl radical); 354
C-C: CC(=O)NCC(C)(C)N[C]=O + [CH3] (methyl radical); 368
C-C: [CH3] (methyl radical) + CC(=O)NC(C)(C)CN[C]=O; 377
C-N: CC(=O)NCC(C)(C)[NH] + C[C]=O (acetyl radical); 407
C-N: C[C](C)CNC(C)=O + CC([NH])=O; 411
C-H: CC(=O)N[CH]C(C)(C)NC(C)=O + [H] (hydrogen atom); 412
C-N: C[C]=O (acetyl radical) + CC(=O)NC(C)(C)C[NH]; 412
C-H: [CH2]C(=O)NCC(C)(C)NC(C)=O + [H] (hydrogen atom); 412
C-H: [CH2]C(=O)NC(C)(C)CNC(C)=O + [H] (hydrogen atom); 416
C-N: CC([NH])=O + [CH2]C(C)(C)NC(C)=O; 423
C-H: [CH2]C(C)(CNC(C)=O)NC(C)=O + [H] (hydrogen atom); 432
N-H: CC(=O)[N]CC(C)(C)NC(C)=O + [H] (hydrogen atom); 454
N-H: CC(=O)[N]C(C)(C)CNC(C)=O + [H] (hydrogen atom); 465

**CC(=O)NCC(C)(C)O**

C-C: [CH2]NC(C)=O + C[C](C)O; 343
C-C: C[C](O)CNC(C)=O + [CH3] (methyl radical); 354
C-C: [CH3] (methyl radical) + CC(C)(O)CN[C]=O; 372
C-H: CC(=O)N[CH]C(C)(C)O + [H] (hydrogen atom); 394
C-N: C[C]=O (acetyl radical) + CC(C)(O)C[NH]; 403
C-H: [CH2]C(=O)NCC(C)(C)O + [H] (hydrogen atom); 413
C-O: C[C](C)CNC(C)=O + [OH] (hydroxyl radical); 413
C-N: CC([NH])=O + [CH2]C(C)(C)O; 414
C-H: [CH2]C(C)(O)CNC(C)=O + [H] (hydrogen atom); 432
O-H: CC(=O)NCC(C)(C)[O] + [H] (hydrogen atom); 448
N-H: CC(=O)[N]CC(C)(C)O + [H] (hydrogen atom); 450